Effects of one substituent (calculated, isolated molecules, 298.15 K, machine-learned potential, ±0.5 kcal/mol)

**Bond dissociation enthalpy**

substituent: molecule, product, bond dissociation enthalpy (kcal/mol)
acetoxy: CC(=O)Oc1ccccc1, CC(=O)Oc1cc[c]cc1 + [H], 113.4
cyanomethyl: N#CCc1ccccc1, N#CCc1cc[c]cc1 + [H], 112.5
hydroxymethyl: OCc1ccccc1, OCc1cc[c]cc1 + [H], 112.9
4-methylphenyl: Cc1ccc(-c2ccccc2)cc1, Cc1ccc(-c2cc[c]cc2)cc1 + [H], 112.9
acetyl: CC(=O)c1ccccc1, CC(=O)c1cc[c]cc1 + [H], 112.8
ethynyl: C#Cc1ccccc1, C#Cc1cc[c]cc1 + [H], 113.0
isopropyl: CC(C)c1ccccc1, CC(C)c1cc[c]cc1 + [H], 112.9
methoxy: COc1ccccc1, COc1cc[c]cc1 + [H], 113.7
nitro: O=[N+]([O-])c1ccccc1, O=[N+]([O-])c1cc[c]cc1 + [H], 113.4
2-furyl: c1ccc(-c2ccco2)cc1, [c]1ccc(-c2ccco2)cc1 + [H], 113.1
tert-butyl: CC(C)(C)c1ccccc1, CC(C)(C)c1cc[c]cc1 + [H], 112.9
vinyl: C=Cc1ccccc1, C=Cc1cc[c]cc1 + [H], 113.0
4-chlorophenyl: Clc1ccc(-c2ccccc2)cc1, Clc1ccc(-c2cc[c]cc2)cc1 + [H], 113.0
4-aminophenyl: Nc1ccc(-c2ccccc2)cc1, Nc1ccc(-c2cc[c]cc2)cc1 + [H], 112.9
trifluoromethoxy: FC(F)(F)Oc1ccccc1, FC(F)(F)Oc1cc[c]cc1 + [H], 113.0
mercapto: Sc1ccccc1, Sc1cc[c]cc1 + [H], 113.4
dihydroxyboryl: OB(O)c1ccccc1, OB(O)c1cc[c]cc1 + [H], 112.5
cyano: N#Cc1ccccc1, N#Cc1cc[c]cc1 + [H], 113.2
hydroxy: Oc1ccccc1, Oc1cc[c]cc1 + [H], 113.7
cyclopropyl: c1ccc(C2CC2)cc1, [c]1ccc(C2CC2)cc1 + [H], 113.0

formyl: O=CC1CCN(CO)CC1, O=CC1[CH]CN(CO)CC1 + [H], 100.5
ethyl: CCC1CCN(CO)CC1, CCC1[CH]CN(CO)CC1 + [H], 100.5
methylthio: CSC1CCN(CO)CC1, CSC1[CH]CN(CO)CC1 + [H], 100.6
phenyl: OCN1CCC(c2ccccc2)CC1, OCN1C[CH]C(c2ccccc2)CC1 + [H], 100.4
methoxy: COC1CCN(CO)CC1, COC1[CH]CN(CO)CC1 + [H], 100.9
aminomethyl: NCC1CCN(CO)CC1, NCC1[CH]CN(CO)CC1 + [H], 100.6
hydroxymethyl: OCC1CCN(CO)CC1, OCC1[CH]CN(CO)CC1 + [H], 100.6
vinyl: C=CC1CCN(CO)CC1, C=CC1[CH]CN(CO)CC1 + [H], 100.9
H: OCN1CCCCC1, OCN1C[CH]CCC1 + [H], 100.2
trifluoromethyl: OCN1CCC(C(F)(F)F)CC1, OCN1C[CH]C(C(F)(F)F)CC1 + [H], 101.5
cyclopropyl: OCN1CCC(C2CC2)CC1, OCN1C[CH]C(C2CC2)CC1 + [H], 100.7
ethynyl: C#CC1CCN(CO)CC1, C#CC1[CH]CN(CO)CC1 + [H], 101.6
amino: NC1CCN(CO)CC1, NC1[CH]CN(CO)CC1 + [H], 100.8
fluoro: OCN1CCC(F)CC1, OCN1C[CH]C(F)CC1 + [H], 101.4
chloro: OCN1CCC(Cl)CC1, OCN1C[CH]C(Cl)CC1 + [H], 99.4
carbamoyl: NC(=O)C1CCN(CO)CC1, NC(=O)C1[CH]CN(CO)CC1 + [H], 100.2
isopropyl: CC(C)C1CCN(CO)CC1, CC(C)C1[CH]CN(CO)CC1 + [H], 99.9
methoxycarbonyl: COC(=O)C1CCN(CO)CC1, COC(=O)C1[CH]CN(CO)CC1 + [H], 101.2
dimethylamino: CN(C)C1CCN(CO)CC1, CN(C)C1[CH]CN(CO)CC1 + [H], 100.4
acetoxy: CC(=O)OC1CCN(CO)CC1, CC(=O)OC1[CH]CN(CO)CC1 + [H], 98.6

**Deprotonation enthalpy**

substituent: molecule, product, deprotonation enthalpy (kcal/mol)
cyano: N#CCCCCCN, N#C[CH-]CCCCN, 373.1
methylsulfonyl: CS(=O)(=O)CCCCCN, CS(=O)(=O)[CH-]CCCCN, 365.5
carboxy: NCCCCCC(=O)O, NCCCC[CH-]C(=O)O, 365.4
nitro: NCCCCC[N+](=O)[O-], NCCCC[CH-][N+](=O)[O-], 350.8
acetyl: CC(=O)CCCCCN, CC(=O)[CH-]CCCCN, 360.9
formyl: NCCCCCC=O, NCCCC[CH-]C=O, 360.6
carbamoyl: NCCCCCC(N)=O, NCCCC[CH-]C(N)=O, 374.0
methoxycarbonyl: COC(=O)CCCCCN, COC(=O)[CH-]CCCCN, 369.6